Relaxed molecules: computed positions (bohr); atoms in no particular order

26
C8H13NO2S2
O -7.890 -3.042 -0.971
H 4.855 -1.464 6.380
C 7.261 1.716 -1.268
C 3.436 -0.426 1.530
H 8.152 3.451 -1.910
N -5.359 0.363 -1.578
H 7.293 -3.840 5.594
S 1.904 -1.686 -1.250
H -3.349 -2.943 -0.939
C -7.678 -0.797 -1.385
H -5.292 2.228 -1.933
H -11.358 -0.036 -2.771
O 3.114 4.275 -0.394
H 6.379 -3.343 1.111
H 6.301 0.777 -2.827
H 2.005 -0.014 2.954
H 8.655 0.493 -0.378
C -3.105 -0.943 -1.267
C -0.841 0.169 -1.392
C 5.863 -2.531 4.957
C -9.918 0.936 -1.679
H -9.441 2.719 -2.586
S 4.946 2.683 1.007
H -10.689 1.329 0.188
C 5.350 -2.252 2.507
H -0.590 2.176 -1.694

Bonds of each atom but hydrogen, with their lengths:
O1: C10 2.293
C3: H5 2.053, H15 2.058, H17 2.057, S23 3.387
C4: S8 3.415, H16 2.060, S23 3.496, C25 2.820
N6: C10 2.600, H11 1.900, C18 2.624
S8: C4 3.415, C19 3.316
C10: O1 2.293, N6 2.600, C21 2.847
O13: S23 2.802
C18: N6 2.624, H9 2.041, C19 2.525
C19: S8 3.316, C18 2.525, H26 2.045
C20: H2 2.044, H7 2.041, C25 2.519
C21: C10 2.847, H12 2.052, H22 2.057, H24 2.058
S23: C3 3.387, C4 3.496, O13 2.802
C25: C4 2.820, H14 2.049, C20 2.519

Double bonds: O1=C10, O13=S23, C18=C19, C20=C25

SMILES: C=C[C@H](S/C=C/NC(C)=O)[S@@](C)=O

Atoms in the order of the SMILES: C20, C25, C4, S8, C19, C18, N6, C10, C21, O1, S23, C3, O13

---

17
C7H7NO2
C -3.443 1.407 3.912
H 4.348 0.707 -4.556
H -1.769 0.094 -2.239
O -1.628 1.509 5.289
H 1.480 0.420 2.634
H 5.000 -0.520 0.032
H -5.672 2.024 6.572
C 1.165 0.170 0.636
H 1.259 -0.486 -4.471
C -3.465 0.936 1.165
C 3.160 -0.347 -0.845
N 4.876 -5.171 -4.907
H -5.302 1.021 0.283
O -5.821 1.735 4.777
C 3.135 -0.704 -3.666
C -1.418 0.403 -0.247
C 4.100 -3.201 -4.371

Bonds of each atom but hydrogen, with their lengths:
C1: O4 2.281, C10 2.787, O14 2.552
O4: C1 2.281
C8: H5 2.038, C11 2.538, C16 2.740
C10: C1 2.787, H13 2.040, C16 2.543
C11: H6 2.046, C8 2.538, C15 2.844
N12: C17 2.184
O14: C1 2.552, H7 1.824
C15: H2 2.063, H9 2.053, C11 2.844, C17 2.768
C16: H3 2.046, C8 2.740, C10 2.543
C17: N12 2.184, C15 2.768

Double bonds: C1=O4, C8=C11, C10=C16
Triple bond: N12#C17

SMILES: N#CC/C=C\C=C/C(=O)O

Atoms in the order of the SMILES: N12, C17, C15, C11, C8, C16, C10, C1, O4, O14

---

24
C10H14
C 0.591 -2.831 0.410
H 9.141 0.112 2.898
H -2.995 -4.478 0.619
H 5.607 -2.778 0.790
C -10.078 1.362 -1.548
H -6.574 3.208 -1.803
C -6.002 -0.685 -0.677
H 1.541 1.052 -0.628
H 5.671 2.796 -0.892
H 8.012 0.584 -1.687
C 2.316 -0.756 -0.052
H -11.172 3.000 -2.079
H -11.093 -0.364 -1.145
H 9.521 3.250 1.850
C -1.954 -2.763 0.206
H -2.511 1.160 -0.941
C 8.136 1.766 2.194
C -7.552 1.455 -1.388
C 4.829 -0.970 0.200
C 6.674 1.128 -0.210
C -3.460 -0.603 -0.513
H 1.459 -4.600 0.975
H 6.856 2.402 3.675
H -6.975 -2.442 -0.254

Bonds of each atom but hydrogen, with their lengths:
C1: C11 2.738, C15 2.554, H22 2.050
C5: H12 2.040, H13 2.042, C18 2.533
C7: C18 2.736, C21 2.549, H24 2.052
C11: C1 2.738, H8 2.050, C19 2.535
C15: C1 2.554, H3 2.048, C21 2.730
C17: H2 2.059, H14 2.059, C20 2.885, H23 2.058
C18: C5 2.533, H6 2.050, C7 2.736
C19: H4 2.055, C11 2.535, C20 2.824
C20: H9 2.062, H10 2.066, C17 2.885, C19 2.824
C21: C7 2.549, C15 2.730, H16 2.047

Double bonds: C1=C15, C5=C18, C7=C21, C11=C19

SMILES: C=C/C=C/C=C\C=C\CC

Atoms in the order of the SMILES: C5, C18, C7, C21, C15, C1, C11, C19, C20, C17

---

31
C12H13F3O3
H -3.031 -4.123 -1.763
C 2.519 -2.457 4.860
O 0.978 -5.086 0.153
H 2.231 1.978 -2.237
H 3.407 -2.061 -0.255
H -4.134 6.084 -6.509
H -5.874 5.159 -9.228
C 1.425 -2.451 0.197
H -5.812 -1.928 -4.848
C 4.250 0.963 7.669
H -2.584 4.509 -9.048
H 0.536 -0.459 7.837
O -5.009 2.282 -6.918
H 2.153 -5.809 1.341
C -0.225 -1.205 -1.757
C -2.502 -2.300 -2.515
C -4.053 -1.091 -4.240
F 3.715 2.819 6.027
C 2.413 -1.207 7.450
O 3.874 -4.274 4.530
H 2.927 -2.596 8.874
F 4.176 1.967 9.982
C -4.339 4.643 -7.971
H 1.055 0.685 2.820
C -1.087 2.358 -4.513
C 0.456 1.111 -2.777
C -3.357 1.247 -5.241
C 0.865 -1.370 2.814
H -0.491 4.151 -5.277
F 6.621 0.238 7.227
H -1.102 -1.776 3.314

Bonds of each atom but hydrogen, with their lengths:
C2: C19 2.878, O20 2.291, C28 2.847
O3: C8 2.673, H14 1.821
C8: O3 2.673, H5 2.070, C15 2.845, C28 2.886
C10: F18 2.535, C19 2.852, F22 2.523, F30 2.518
O13: C23 2.671, C27 2.572
C15: C8 2.845, C16 2.638, C26 2.621
C16: H1 2.042, C15 2.638, C17 2.616
C17: H9 2.041, C16 2.616, C27 2.637
F18: C10 2.535
C19: C2 2.878, C10 2.852, H12 2.057, H21 2.055
O20: C2 2.291
F22: C10 2.523
C23: H6 2.063, H7 2.050, H11 2.063, O13 2.671
C25: C26 2.636, C27 2.630, H29 2.038
C26: H4 2.048, C15 2.621, C25 2.636
C27: O13 2.572, C17 2.637, C25 2.630
C28: C2 2.847, C8 2.886, H24 2.064, H31 2.070
F30: C10 2.518

Double bond: C2=O20
Aromatic bonds: C15:C16, C15:C26, C16:C17, C17:C27, C25:C26, C25:C27

SMILES: COc1ccc([C@H](O)CC(=O)CC(F)(F)F)cc1

Atoms in the order of the SMILES: C23, O13, C27, C17, C16, C15, C8, O3, C28, C2, O20, C19, C10, F22, F30, F18, C26, C25

---

12
C4H5ClO2
O -1.262 -1.568 -0.932
C 0.248 -3.385 0.388
Cl 0.175 2.221 4.061
H 2.079 -3.602 -0.532
C 1.340 1.462 -2.765
C -1.100 2.731 0.927
O 2.723 2.014 -4.379
H 0.517 -2.829 2.347
H -0.787 -5.153 0.289
H -0.537 4.626 0.377
H -3.138 2.646 1.152
C -0.255 0.835 -0.934

Bonds of each atom but hydrogen, with their lengths:
O1: C2 2.706, C12 2.605
C2: O1 2.706, H4 2.061, H8 2.054, H9 2.051
Cl3: C6 3.422
C5: O7 2.196, C12 2.508
C6: Cl3 3.422, H10 2.052, H11 2.052, C12 2.788
O7: C5 2.196
C12: O1 2.605, C5 2.508, C6 2.788

Double bonds: C5=O7, C5=C12

SMILES: COC(=C=O)CCl

Atoms in the order of the SMILES: C2, O1, C12, C5, O7, C6, Cl3

---

22
C7H13NO
H -4.636 -1.059 -0.773
C 3.256 -3.008 -0.665
C 2.446 -2.991 2.056
O 1.209 -3.453 -2.344
C 1.805 -0.913 3.354
H 2.356 -4.799 3.013
H -4.593 1.521 1.377
H 0.674 4.481 -0.208
H -3.556 4.254 -2.470
C 0.403 2.537 0.387
C 1.777 1.674 2.334
H -2.659 -1.175 1.903
H -3.590 1.447 -4.300
C -2.412 2.653 -3.125
N -1.404 1.178 -1.032
H 4.191 -1.222 -1.118
H -0.866 3.366 -4.277
C -3.437 0.062 0.468
H 4.602 -4.534 -0.979
H 1.318 -1.119 5.335
H 2.967 3.053 3.268
H 0.151 -1.959 -2.207

Bonds of each atom but hydrogen, with their lengths:
C2: C3 2.839, O4 2.685, H16 2.066, H19 2.059
C3: C2 2.839, C5 2.533, H6 2.048
O4: C2 2.685, H22 1.836
C5: C3 2.533, C11 2.781, H20 2.050
C10: H8 2.051, C11 2.534, N15 2.669
C11: C5 2.781, C10 2.534, H21 2.047
C14: H9 2.074, H13 2.055, N15 2.752, H17 2.056
N15: C10 2.669, C14 2.752, C18 2.762
C18: H1 2.058, H7 2.072, H12 2.048, N15 2.762

Double bonds: C3=C5, C10=C11

SMILES: CN(C)/C=C\C=C/CO

Atoms in the order of the SMILES: C14, N15, C18, C10, C11, C5, C3, C2, O4

---

17
C7H5F3O2
H -3.410 -4.770 1.610
H -3.655 1.450 0.975
C -1.342 4.485 -0.541
H 1.536 0.371 -1.393
C 1.383 -3.858 1.699
F 3.564 -3.797 0.428
O -2.838 6.149 -0.033
O -3.061 -3.005 1.375
H -0.729 -3.839 -1.662
C 1.050 5.074 -1.778
C -0.754 -2.757 0.105
C -1.866 1.813 0.061
F 1.703 -2.638 3.865
C 3.028 5.580 -2.793
H 4.759 6.063 -3.686
C -0.247 -0.043 -0.478
F 0.885 -6.281 2.249

Bonds of each atom but hydrogen, with their lengths:
C3: O7 2.295, C10 2.757, C12 2.789
C5: F6 2.525, C11 2.884, F13 2.506, F17 2.534
F6: C5 2.525
O7: C3 2.295
O8: H1 1.814, C11 2.645
C10: C3 2.757, C14 2.280
C11: C5 2.884, O8 2.645, H9 2.072, C16 2.822
C12: H2 2.041, C3 2.789, C16 2.521
F13: C5 2.506
C14: C10 2.280, H15 2.007
C16: H4 2.046, C11 2.822, C12 2.521
F17: C5 2.534

Double bonds: C3=O7, C12=C16
Triple bond: C10#C14

SMILES: C#CC(=O)/C=C/[C@H](O)C(F)(F)F

Atoms in the order of the SMILES: C14, C10, C3, O7, C12, C16, C11, O8, C5, F13, F6, F17

---

13
C6H6S
C -0.013 -1.822 -0.017
H 1.767 -2.685 0.585
H 1.790 1.576 -1.653
C 1.730 2.845 4.455
H -1.285 -3.298 -0.666
H -1.870 -1.595 -4.834
H -0.155 1.286 -5.813
C 0.367 1.293 3.479
C -0.565 -0.094 -4.366
C 0.498 0.048 -2.091
C -1.171 -0.559 2.267
S -3.990 -1.209 3.308
H 2.889 4.216 5.351

Bonds of each atom but hydrogen, with their lengths:
C1: H2 2.068, H5 2.054, C10 2.839, C11 2.855
C4: C8 2.285, H13 2.006
C8: C4 2.285, C11 2.695
C9: H6 2.043, H7 2.041, C10 2.515
C10: C1 2.839, H3 2.048, C9 2.515
C11: C1 2.855, C8 2.695, S12 3.075
S12: C11 3.075

Double bonds: C9=C10, C11=S12
Triple bond: C4#C8

SMILES: C#CC(=S)CC=C

Atoms in the order of the SMILES: C4, C8, C11, S12, C1, C10, C9